## Enthalpies of isomers (calculated, gas phase, 298.15 K)

### C14H25F3N4OS (±0.3 kcal/mol)

isomer: ΔH relative to the lowest isomer listed (kcal/mol)
NNC[C@H]1CCSC[C@@H](C(=O)N[C@H]2CC[C@H](NC(F)(F)F)C2)C1: 0.0
NNC[C@H]1CCSC[C@@H](C(=O)N[C@@H]2CC[C@@H](NC(F)(F)F)C2)C1: 1.0
NNC[C@H]1CCSC[C@H](C(=O)N[C@H]2CC[C@@H](NC(F)(F)F)C2)C1: 2.3
NNC[C@H]1CCSC[C@H](C(=O)N[C@@H]2CC[C@@H](NC(F)(F)F)C2)C1: 0.8

### C10H10N6O3S (±0.9 kcal/mol)

CC(=O)Nc1cncc(S(=O)(=O)Nc2cnccn2)n1: 0.0
CC(=O)Nc1cc([N+](=O)[O-])ccc1SCn1cnnn1: 73.5
O=Cc1nn([C@H](O)c2nccnn2)cc1SC/C=N/O: 79.4